# Computed conformers (gas phase, atoms numbered as in the SMILES, hydrogens last, machine-learned potential, ±0.1 kcal/mol)

## N#CCSc1nnn[nH]1

conformer: shape, energy above the lowest (kcal/mol)
1: C2-C3-S4-C5 180°; C3-S4-C5-N6 0°, 0.00
2: C2-C3-S4-C5 -76°; C3-S4-C5-N6 -15°, 0.04

12
N#CCSc1nnn[nH]1 conformer 1, 0.00 kcal/mol
N -0.45 1.32 3.89
C -0.56 1.01 2.79
C -0.69 0.60 1.39
S 0.94 0.03 0.83
C 0.46 -0.36 -0.79
N -0.75 -0.23 -1.31
N -0.63 -0.66 -2.60
N 0.57 -1.03 -2.86
N 1.28 -0.85 -1.73
H -1.41 -0.20 1.30
H -1.01 1.44 0.78
H 2.26 -1.07 -1.70

12
N#CCSc1nnn[nH]1 conformer 2, 0.04 kcal/mol
N 1.50 -0.22 2.79
C 0.92 0.50 2.10
C 0.17 1.41 1.24
S -1.30 0.62 0.52
C -0.47 -0.31 -0.70
N 0.77 -0.16 -1.11
N 0.94 -1.09 -2.09
N -0.13 -1.77 -2.28
N -1.04 -1.30 -1.40
H -0.21 2.24 1.83
H 0.80 1.78 0.44
H -1.96 -1.70 -1.35

## N#CCc1c(OC(F)(F)F)coc1NN

1: C2-C3-C4-C5 -153°; C4-C5-O6-C7 -93°; C5-O6-C7-F8 177°; O12-C13-N14-N15 34°; C13-N14-N15-H20 35°, 0.00
2: C2-C3-C4-C5 -132°; C4-C5-O6-C7 -91°; C5-O6-C7-F8 176°; O12-C13-N14-N15 -146°; C13-N14-N15-H20 101°, 0.66
3: C2-C3-C4-C5 -124°; C4-C5-O6-C7 -172°; C5-O6-C7-F8 60°; O12-C13-N14-N15 82°; C13-N14-N15-H20 -34°, 0.71
4: C2-C3-C4-C5 -106°; C4-C5-O6-C7 -99°; C5-O6-C7-F8 -64°; O12-C13-N14-N15 125°; C13-N14-N15-H20 -27°, 0.95
5: C2-C3-C4-C5 -127°; C4-C5-O6-C7 -135°; C5-O6-C7-F8 177°; O12-C13-N14-N15 -148°; C13-N14-N15-H20 -139°, 1.02

## N#CCc1ccc(NOC(F)(F)F)cn1

1: C2-C3-C4-C5 -1°; C6-C7-N8-O9 -41°; C7-N8-O9-C10 127°; N8-O9-C10-F11 -180°, 0.00
2: C2-C3-C4-C5 2°; C6-C7-N8-O9 -149°; C7-N8-O9-C10 -127°; N8-O9-C10-F11 -61°, 0.39

## N#CCc1ccc(OC(=O)[C@H]2CC[C@H]3C[C@H]32)c(OC2CC2)c1

1: C2-C3-C4-C5 -178°; C6-C7-O8-C9 -115°; C7-O8-C9-O10 7°; O8-C9-C11-C12 159°; C7-C17-O18-C19 -163°, 0.00
2: C2-C3-C4-C5 168°; C6-C7-O8-C9 -116°; C7-O8-C9-O10 8°; O8-C9-C11-C12 59°; C7-C17-O18-C19 -164°, 0.46
3: C2-C3-C4-C5 -161°; C6-C7-O8-C9 -109°; C7-O8-C9-O10 6°; O8-C9-C11-C12 167°; C7-C17-O18-C19 -176°, 0.57
4: C2-C3-C4-C5 -170°; C6-C7-O8-C9 114°; C7-O8-C9-O10 -8°; O8-C9-C11-C12 -69°; C7-C17-O18-C19 165°, 0.72
5: C2-C3-C4-C5 171°; C6-C7-O8-C9 116°; C7-O8-C9-O10 -7°; O8-C9-C11-C12 61°; C7-C17-O18-C19 162°, 1.11

## N#CCc1cnsc1C(F)F

1: C2-C3-C4-C5 -1°; S7-C8-C9-F10 121°, 0.00
2: C2-C3-C4-C5 80°; S7-C8-C9-F10 114°, 0.92

15
N#CCc1cnsc1C(F)F conformer 1, 0.00 kcal/mol
N -2.22 -0.29 -2.89
C -1.52 -0.56 -2.01
C -0.63 -0.87 -0.90
C -0.16 0.38 -0.19
C -0.48 1.71 -0.54
N 0.04 2.67 0.21
S 0.95 1.99 1.38
C 0.67 0.38 0.91
C 1.25 -0.79 1.61
F 0.26 -1.60 2.07
F 1.99 -1.54 0.75
H 0.23 -1.43 -1.28
H -1.15 -1.52 -0.20
H -1.12 1.99 -1.37
H 1.89 -0.52 2.45

15
N#CCc1cnsc1C(F)F conformer 2, 0.92 kcal/mol
N -1.27 3.05 -0.51
C -0.48 2.22 -0.61
C 0.52 1.15 -0.75
C -0.10 -0.21 -0.56
C -0.82 -0.91 -1.55
N -1.30 -2.10 -1.21
S -0.90 -2.41 0.34
C -0.06 -0.95 0.59
C 0.60 -0.60 1.89
F 1.95 -0.56 1.73
F 0.21 0.63 2.29
H 1.32 1.32 -0.03
H 0.95 1.22 -1.75
H -1.01 -0.55 -2.55
H 0.38 -1.31 2.69

## N#CCc1nc(NC(=O)[C@H]2CC[C@H]3C[C@H](S)[C@@H](Cl)C[C@]32C#N)no1

1: C2-C3-C4-N5 -20°; N5-C6-N7-C8 -47°; C6-N7-C8-O9 -173°; N7-C8-C10-C11 160°; C14-C15-S16-H37 35°; C12 on C13 axial; S16 on C15 equatorial; Cl18 on C17 equatorial; C21 on C20 axial; C10 on C20 equatorial, 0.00
2: C2-C3-C4-N5 -98°; N5-C6-N7-C8 -178°; C6-N7-C8-O9 -1°; N7-C8-C10-C11 166°; C14-C15-S16-H37 179°; C12 on C13 axial; S16 on C15 equatorial; Cl18 on C17 equatorial; C21 on C20 axial; C10 on C20 equatorial, 0.09
3: C2-C3-C4-N5 -112°; N5-C6-N7-C8 175°; C6-N7-C8-O9 -175°; N7-C8-C10-C11 79°; C14-C15-S16-H37 180°; C12 on C13 axial; S16 on C15 equatorial; Cl18 on C17 equatorial; C21 on C20 axial; C10 on C20 equatorial, 1.01
4: C2-C3-C4-N5 -118°; N5-C6-N7-C8 -179°; C6-N7-C8-O9 -2°; N7-C8-C10-C11 166°; C14-C15-S16-H37 -51°; C12 on C13 axial; S16 on C15 equatorial; Cl18 on C17 equatorial; C21 on C20 axial; C10 on C20 equatorial, 1.43